# Geometry and vibrations of CC(C)C[C@@H](O)P(C)C, C7H17OP, computed (gas phase, Å, at the energy minimum)

26
CC(C)C[C@@H](O)P(C)C
H 0.05 -1.45 2.31
H -1.51 0.87 3.71
H 1.16 -0.51 -4.21
H -2.07 0.51 1.31
C -0.08 0.70 0.57
C -0.97 -1.19 1.99
H -0.54 -0.47 -3.72
C 0.48 -0.63 -3.37
C -0.34 0.06 -0.79
C -1.06 0.30 1.67
H 2.25 -1.15 -1.05
P 0.88 0.61 -2.08
H -0.10 1.79 0.44
C -0.80 1.13 2.92
H -0.90 2.20 2.71
H -1.22 -1.81 1.13
H -1.73 1.28 -1.39
O -1.66 0.33 -1.25
H 3.17 -0.16 -2.20
H -0.29 -1.03 -0.71
C 2.42 -0.13 -1.41
H -1.65 -1.45 2.80
H 0.56 -1.65 -2.98
H 2.81 0.47 -0.59
H 0.94 0.44 0.89
H 0.20 0.95 3.29

Harmonic vibrations (cm^-1): 23, 67, 89, 114, 178, 184, 211, 222, 232, 248, 264, 281, 306, 343, 376, 410, 429, 508, 690, 732, 770, 825, 837, 854, 882, 928, 932, 966, 970, 977, 992, 1097, 1130, 1153, 1203, 1209, 1239, 1303, 1315, 1327, 1345, 1383, 1389, 1407, 1409, 1422, 1467, 1469, 1476, 1479, 1483, 1494, 1501, 1511, 1518, 3002, 3022, 3024, 3026, 3026, 3039, 3048, 3060, 3095, 3102, 3109, 3110, 3114, 3116, 3131, 3137, 3797
Zero-point energy: 145.1 kcal/mol
Entropy at 298.15 K (vibrations below 60 cm^-1 counted as 60): 463.8 J/(mol K)
Rotational constants (GHz): 2.323, 0.685, 0.630